Vibrations (calculated, isolated molecules, harmonic):

O[C@H](C[C@H]1CCOC[C@@H]2OC[C@H]12)[C@@]12CCNCCC[C@H]1CNCC2, C19H34N2O3

Harmonic vibrations (cm^-1): 19, 29, 54, 66, 86, 88, 121, 130, 153, 182, 191, 209, 221, 231, 251, 271, 281, 290, 302, 330, 342, 365, 374, 384, 389, 400, 424, 437, 447, 467, 478, 487, 513, 566, 578, 583, 610, 624, 716, 725, 786, 798, 806, 813, 828, 843, 844, 860, 865, 882, 901, 912, 914, 924, 948, 961, 972, 989, 992, 1003, 1006, 1032, 1043, 1043, 1044, 1058, 1070, 1074, 1087, 1100, 1119, 1122, 1133, 1138, 1148, 1150, 1161, 1167, 1171, 1184, 1193, 1198, 1204, 1230, 1234, 1238, 1241, 1253, 1266, 1276, 1279, 1286, 1290, 1292, 1300, 1315, 1320, 1322, 1337, 1341, 1347, 1362, 1366, 1368, 1373, 1376, 1381, 1386, 1390, 1394, 1401, 1405, 1409, 1416, 1419, 1424, 1427, 1428, 1469, 1473, 1480, 1481, 1484, 1485, 1491, 1505, 1510, 1511, 1516, 1518, 1520, 1526, 1528, 1529, 2939, 2972, 2982, 2986, 2991, 2995, 3005, 3009, 3017, 3026, 3027, 3033, 3035, 3038, 3043, 3050, 3058, 3059, 3059, 3064, 3066, 3072, 3074, 3083, 3085, 3088, 3091, 3092, 3096, 3099, 3102, 3387, 3556, 3559
Zero-point energy: 14.423 eV
Entropy at 298.15 K (vibrations below 60 cm^-1 counted as 60): 634.6 J/(mol K)
Rotational constants (GHz): 0.430, 0.122, 0.118

CSC1=CC(=O)OC1=O, C5H4O3S

Harmonic vibrations (cm^-1): 22, 135, 162, 200, 212, 286, 368, 400, 468, 624, 658, 712, 726, 762, 782, 856, 925, 982, 987, 1022, 1116, 1261, 1296, 1372, 1473, 1480, 1597, 1825, 1888, 3073, 3169, 3191, 3256
Zero-point energy: 2.311 eV
Entropy at 298.15 K (vibrations below 60 cm^-1 counted as 60): 380.8 J/(mol K)
Rotational constants (GHz): 3.127, 0.988, 0.755

O=C(CC(F)F)C(O)O, C4H6F2O3

Harmonic vibrations (cm^-1): 34, 58, 95, 133, 228, 262, 318, 331, 370, 436, 487, 553, 567, 592, 752, 852, 907, 1036, 1077, 1087, 1143, 1153, 1176, 1206, 1253, 1318, 1351, 1394, 1403, 1442, 1461, 1507, 1789, 3033, 3070, 3118, 3137, 3723, 3835
Zero-point energy: 2.956 eV
Entropy at 298.15 K (vibrations below 60 cm^-1 counted as 60): 405.4 J/(mol K)
Rotational constants (GHz): 3.465, 0.824, 0.725

C=C[C@H](CC(=O)O)OC(=O)C[N+](=O)[O-], C7H9NO6

Harmonic vibrations (cm^-1): 14, 32, 43, 60, 63, 65, 86, 117, 164, 233, 278, 328, 350, 388, 432, 458, 521, 549, 573, 605, 643, 663, 688, 724, 795, 864, 900, 946, 964, 968, 984, 1014, 1015, 1048, 1126, 1143, 1201, 1223, 1246, 1288, 1306, 1323, 1342, 1349, 1379, 1414, 1438, 1456, 1458, 1472, 1621, 1698, 1811, 1821, 3067, 3112, 3119, 3125, 3151, 3164, 3194, 3247, 3768
Zero-point energy: 4.627 eV
Entropy at 298.15 K (vibrations below 60 cm^-1 counted as 60): 515.8 J/(mol K)
Rotational constants (GHz): 0.756, 0.536, 0.397

N#C[C@]1(CN)CCC[C@H](S)[C@@]1(F)NC(=O)[C@H](O)/C=N/O, C11H17FN4O3S

Harmonic vibrations (cm^-1): 20, 28, 59, 82, 89, 103, 111, 129, 136, 159, 179, 202, 216, 230, 241, 250, 259, 283, 292, 321, 329, 346, 351, 366, 391, 414, 426, 441, 445, 465, 510, 534, 547, 557, 632, 662, 665, 707, 748, 784, 812, 834, 854, 876, 897, 909, 925, 954, 972, 974, 993, 1016, 1033, 1042, 1072, 1100, 1112, 1132, 1156, 1173, 1178, 1209, 1218, 1239, 1257, 1265, 1271, 1280, 1305, 1319, 1342, 1353, 1360, 1377, 1390, 1396, 1419, 1431, 1447, 1487, 1493, 1504, 1517, 1566, 1665, 1709, 1740, 2283, 2708, 3035, 3040, 3044, 3050, 3068, 3093, 3106, 3118, 3129, 3135, 3171, 3504, 3554, 3596, 3726, 3836
Zero-point energy: 7.965 eV
Entropy at 298.15 K (vibrations below 60 cm^-1 counted as 60): 617.3 J/(mol K)
Rotational constants (GHz): 0.440, 0.239, 0.192